**Calculated geometry and vibrations (isolated molecules, Å, at the energy minimum)**

**CC(=O)C[P@H]C(C)=O, C5H9O2P**

Vibrational wavenumbers, cm⁻¹: 37, 48, 79, 91, 141, 165, 231, 303, 349, 411, 471, 501, 582, 614, 673, 735, 784, 822, 915, 969, 1000, 1015, 1037, 1167, 1176, 1187, 1301, 1386, 1391, 1435, 1469, 1475, 1480, 1485, 1727, 1772, 2435, 3042, 3043, 3054, 3116, 3117, 3120, 3156, 3165
Zero-point energy: 3.575 eV
Entropy at 298.15 K (vibrations below 60 cm^-1 counted as 60): 421.5 J/(mol K)
Rotational constants (GHz): 2.500, 1.233, 1.077

17
CC(=O)C[P@H]C(C)=O
C -1.7462 0.4184 -1.8046
C -0.2877 0.3669 -1.4518
O 0.4042 1.3584 -1.3939
C 0.2901 -1.0135 -1.1791
P 1.4099 -1.1091 0.2755
C 0.2903 -0.2591 1.4960
C 0.9488 0.4466 2.6493
O -0.9144 -0.3179 1.3677
H -2.0280 1.4269 -2.0899
H -1.9647 -0.2809 -2.6120
H -2.3157 0.1008 -0.9305
H 0.8685 -1.3178 -2.0546
H -0.5026 -1.7471 -1.0398
H 2.1992 0.0294 0.0151
H 1.7982 -0.1241 3.0221
H 0.2253 0.6172 3.4415
H 1.3248 1.4051 2.2890

**C#CCC(O)(O)c1ccc(OC)cc1, C11H12O3**

Vibrational wavenumbers, cm⁻¹: 34, 56, 72, 99, 143, 175, 200, 252, 274, 309, 329, 342, 366, 375, 422, 435, 449, 476, 511, 549, 585, 617, 640, 645, 668, 741, 773, 821, 830, 849, 914, 924, 967, 987, 997, 1032, 1081, 1104, 1106, 1134, 1184, 1193, 1213, 1227, 1267, 1291, 1313, 1333, 1344, 1356, 1440, 1449, 1466, 1480, 1507, 1518, 1556, 1630, 1665, 2175, 3023, 3070, 3092, 3121, 3159, 3190, 3208, 3211, 3225, 3463, 3768, 3814
Zero-point energy: 5.656 eV
Entropy at 298.15 K (vibrations below 60 cm^-1 counted as 60): 482.2 J/(mol K)
Rotational constants (GHz): 2.163, 0.310, 0.298

26
C#CCC(O)(O)c1ccc(OC)cc1
C 0.2071 3.7304 3.5826
C 0.0637 3.1346 2.5445
C -0.0684 2.3432 1.3249
C -0.3415 0.8643 1.6412
O 0.6071 0.3625 2.5409
O -1.6310 0.8356 2.2083
C -0.2711 0.0300 0.3815
C 0.8404 -0.7428 0.0787
C 0.9011 -1.4827 -1.1023
C -0.1643 -1.4402 -1.9956
O -0.2103 -2.1192 -3.1715
C 0.9044 -2.9318 -3.4826
C -1.2851 -0.6608 -1.7013
C -1.3349 0.0634 -0.5248
H 0.3158 4.2775 4.4858
H -0.8816 2.7234 0.7083
H 0.8533 2.4018 0.7474
H 0.6434 0.9827 3.2783
H -1.8189 -0.0827 2.4232
H 1.6651 -0.7799 0.7741
H 1.7755 -2.0815 -1.3035
H 1.0467 -3.7087 -2.7296
H 1.8154 -2.3372 -3.5672
H 0.6831 -3.3911 -4.4399
H -2.1042 -0.6447 -2.4057
H -2.2112 0.6540 -0.2956

**N#CC[C@](N)(C#N)c1cccs1, C8H7N3S**

Vibrational wavenumbers, cm⁻¹: 43, 71, 90, 118, 153, 187, 219, 296, 340, 360, 390, 412, 421, 481, 524, 577, 598, 650, 722, 731, 766, 835, 858, 874, 882, 925, 933, 973, 1051, 1081, 1103, 1135, 1215, 1267, 1286, 1303, 1366, 1392, 1464, 1479, 1578, 1664, 2281, 2299, 3080, 3138, 3214, 3229, 3254, 3495, 3587
Zero-point energy: 3.744 eV
Entropy at 298.15 K (vibrations below 60 cm^-1 counted as 60): 443.9 J/(mol K)
Rotational constants (GHz): 1.597, 0.573, 0.487

19
N#CC[C@](N)(C#N)c1cccs1
N 1.4326 1.6111 3.5711
C 1.3375 1.3340 2.4529
C 1.1480 0.9738 1.0489
C -0.1017 0.0836 0.8543
N -1.2506 0.7971 1.3855
C 0.1398 -1.2171 1.5281
N 0.3185 -2.2268 2.0630
C -0.3038 -0.1725 -0.6165
C 0.0900 -1.2544 -1.3529
C -0.2001 -1.1018 -2.7363
C -0.8033 0.0915 -3.0095
S -1.0355 1.0346 -1.6000
H 2.0311 0.4552 0.6807
H 1.0020 1.8812 0.4653
H -1.1396 0.9693 2.3781
H -2.0941 0.2542 1.2526
H 0.5566 -2.1262 -0.9187
H 0.0182 -1.8465 -3.4849
H -1.1456 0.4598 -3.9618

**C/N=C(/CCC(=O)O)c1ccc(C(F)(F)F)cc1, C12H12F3NO2**

Vibrational wavenumbers, cm⁻¹: 7, 19, 38, 50, 58, 72, 107, 138, 144, 192, 218, 243, 250, 279, 304, 367, 399, 410, 416, 492, 502, 509, 555, 573, 587, 623, 626, 641, 650, 683, 727, 764, 797, 822, 860, 871, 943, 974, 982, 998, 1005, 1040, 1082, 1086, 1094, 1123, 1129, 1170, 1178, 1181, 1206, 1207, 1224, 1257, 1279, 1320, 1327, 1343, 1357, 1400, 1430, 1436, 1442, 1459, 1472, 1494, 1510, 1554, 1620, 1666, 1716, 1806, 3026, 3046, 3068, 3100, 3101, 3116, 3133, 3185, 3187, 3209, 3213, 3773
Zero-point energy: 6.178 eV
Entropy at 298.15 K (vibrations below 60 cm^-1 counted as 60): 561.4 J/(mol K)
Rotational constants (GHz): 0.994, 0.172, 0.161

30
C/N=C(/CCC(=O)O)c1ccc(C(F)(F)F)cc1
C 0.4129 -0.9413 2.5994
N -0.1750 0.3248 2.2023
C -0.4738 0.5500 0.9867
C -1.0559 1.8981 0.6207
C -0.6405 2.9940 1.5805
C 0.8388 3.2451 1.4944
O 1.5773 2.8012 0.6514
O 1.2694 4.0630 2.4724
C -0.3080 -0.4065 -0.1474
C -1.0277 -1.5990 -0.1971
C -0.8750 -2.4692 -1.2693
C 0.0109 -2.1494 -2.2909
C 0.1503 -3.0596 -3.4745
F -0.1528 -4.3264 -3.1736
F 1.3941 -3.0520 -3.9659
F -0.6632 -2.6930 -4.4765
C 0.7377 -0.9634 -2.2505
C 0.5716 -0.0907 -1.1845
H 0.7552 -1.5627 1.7704
H -0.3187 -1.5019 3.1816
H 1.2532 -0.7308 3.2578
H -0.7482 2.1519 -0.3931
H -2.1446 1.8062 0.6024
H -1.1466 3.9324 1.3485
H -0.8815 2.7353 2.6088
H 2.2174 4.1787 2.3311
H -1.7095 -1.8463 0.6053
H -1.4337 -3.3927 -1.3073
H 1.4303 -0.7276 -3.0453
H 1.1356 0.8318 -1.1377